Bond dissociation enthalpies, computed (isolated molecules, 298.15 K, machine-learned potential, ±0.5 kcal/mol)

NCS(N)(=O)=O:

{"bond": "C-S", "radicals_formed": "[CH2]N + N[S](=O)=O", "bond_dissociation_enthalpy_kcal_per_mol": 69.9}
{"bond": "N-S", "radicals_formed": "NC[S](=O)=O + [NH2]", "bond_dissociation_enthalpy_kcal_per_mol": 76.2}
{"bond": "C-N", "radicals_formed": "[NH2] + [CH2]S(N)(=O)=O", "bond_dissociation_enthalpy_kcal_per_mol": 90.5}
{"bond": "C-H", "radicals_formed": "N[CH]S(N)(=O)=O + [H]", "bond_dissociation_enthalpy_kcal_per_mol": 92.2}
{"bond": "N-H", "radicals_formed": "[NH]CS(N)(=O)=O + [H]", "bond_dissociation_enthalpy_kcal_per_mol": 103.8}
{"bond": "N-H", "radicals_formed": "[NH]S(=O)(=O)CN + [H]", "bond_dissociation_enthalpy_kcal_per_mol": 106.3}

NS(=O)(=O)CB(O)O:

{"bond": "C-S", "radicals_formed": "N[S](=O)=O + [CH2]B(O)O", "bond_dissociation_enthalpy_kcal_per_mol": 75.6}
{"bond": "N-S", "radicals_formed": "[NH2] + O=[S](=O)CB(O)O", "bond_dissociation_enthalpy_kcal_per_mol": 78.6}
{"bond": "C-H", "radicals_formed": "NS(=O)(=O)[CH]B(O)O + [H]", "bond_dissociation_enthalpy_kcal_per_mol": 98.6}
{"bond": "N-H", "radicals_formed": "[NH]S(=O)(=O)CB(O)O + [H]", "bond_dissociation_enthalpy_kcal_per_mol": 106.3}
{"bond": "C-B", "radicals_formed": "[CH2]S(N)(=O)=O + O[B]O", "bond_dissociation_enthalpy_kcal_per_mol": 111.2}
{"bond": "O-H", "radicals_formed": "NS(=O)(=O)CB([O])O + [H]", "bond_dissociation_enthalpy_kcal_per_mol": 118.6}
{"bond": "B-O", "radicals_formed": "NS(=O)(=O)C[B]O + [OH]", "bond_dissociation_enthalpy_kcal_per_mol": 152.2}

NS(=O)(=O)CC(=O)O:

{"bond": "C-S", "radicals_formed": "N[S](=O)=O + [CH2]C(=O)O", "bond_dissociation_enthalpy_kcal_per_mol": 67.7}
{"bond": "N-S", "radicals_formed": "[NH2] + O=C(O)C[S](=O)=O", "bond_dissociation_enthalpy_kcal_per_mol": 80.1}
{"bond": "C-C", "radicals_formed": "[CH2]S(N)(=O)=O + O=[C]O", "bond_dissociation_enthalpy_kcal_per_mol": 91.9}
{"bond": "C-H", "radicals_formed": "NS(=O)(=O)[CH]C(=O)O + [H]", "bond_dissociation_enthalpy_kcal_per_mol": 98.5}
{"bond": "N-H", "radicals_formed": "[NH]S(=O)(=O)CC(=O)O + [H]", "bond_dissociation_enthalpy_kcal_per_mol": 108.8}
{"bond": "C-O", "radicals_formed": "NS(=O)(=O)C[C]=O + [OH]", "bond_dissociation_enthalpy_kcal_per_mol": 109.8}
{"bond": "O-H", "radicals_formed": "NS(=O)(=O)CC([O])=O + [H]", "bond_dissociation_enthalpy_kcal_per_mol": 112.2}

NS(=O)(=O)CC(F)(F)F:

{"bond": "C-S", "radicals_formed": "N[S](=O)=O + [CH2]C(F)(F)F", "bond_dissociation_enthalpy_kcal_per_mol": 70.7}
{"bond": "N-S", "radicals_formed": "[NH2] + O=[S](=O)CC(F)(F)F", "bond_dissociation_enthalpy_kcal_per_mol": 79.3}
{"bond": "C-C", "radicals_formed": "[CH2]S(N)(=O)=O + F[C](F)F", "bond_dissociation_enthalpy_kcal_per_mol": 96.4}
{"bond": "C-H", "radicals_formed": "NS(=O)(=O)[CH]C(F)(F)F + [H]", "bond_dissociation_enthalpy_kcal_per_mol": 104.0}
{"bond": "N-H", "radicals_formed": "[NH]S(=O)(=O)CC(F)(F)F + [H]", "bond_dissociation_enthalpy_kcal_per_mol": 107.6}
{"bond": "C-F", "radicals_formed": "NS(=O)(=O)C[C](F)F + [F]", "bond_dissociation_enthalpy_kcal_per_mol": 124.9}

NS(=O)(=O)CC(F)F:

{"bond": "C-S", "radicals_formed": "N[S](=O)=O + [CH2]C(F)F", "bond_dissociation_enthalpy_kcal_per_mol": 73.7}
{"bond": "N-S", "radicals_formed": "[NH2] + O=[S](=O)CC(F)F", "bond_dissociation_enthalpy_kcal_per_mol": 79.2}
{"bond": "C-C", "radicals_formed": "[CH2]S(N)(=O)=O + F[CH]F", "bond_dissociation_enthalpy_kcal_per_mol": 94.9}
{"bond": "C-H", "radicals_formed": "NS(=O)(=O)C[C](F)F + [H]", "bond_dissociation_enthalpy_kcal_per_mol": 102.4}
{"bond": "C-H", "radicals_formed": "NS(=O)(=O)[CH]C(F)F + [H]", "bond_dissociation_enthalpy_kcal_per_mol": 103.3}
{"bond": "N-H", "radicals_formed": "[NH]S(=O)(=O)CC(F)F + [H]", "bond_dissociation_enthalpy_kcal_per_mol": 107.6}
{"bond": "C-F", "radicals_formed": "NS(=O)(=O)C[CH]F + [F]", "bond_dissociation_enthalpy_kcal_per_mol": 118.8}

NS(=O)(=O)CC1CO1:

{"bond": "C-S", "radicals_formed": "N[S](=O)=O + [CH2]C1CO1", "bond_dissociation_enthalpy_kcal_per_mol": 72.6}
{"bond": "N-S", "radicals_formed": "[NH2] + O=[S](=O)CC1CO1", "bond_dissociation_enthalpy_kcal_per_mol": 79.0}
{"bond": "C-C", "radicals_formed": "[CH2]S(N)(=O)=O + [CH]1CO1", "bond_dissociation_enthalpy_kcal_per_mol": 98.7}
{"bond": "C-H", "radicals_formed": "NS(=O)(=O)[CH]C1CO1 + [H]", "bond_dissociation_enthalpy_kcal_per_mol": 100.2}
{"bond": "C-H", "radicals_formed": "NS(=O)(=O)C[C]1CO1 + [H]", "bond_dissociation_enthalpy_kcal_per_mol": 101.8}
{"bond": "C-H", "radicals_formed": "NS(=O)(=O)CC1[CH]O1 + [H]", "bond_dissociation_enthalpy_kcal_per_mol": 104.3}
{"bond": "N-H", "radicals_formed": "[NH]S(=O)(=O)CC1CO1 + [H]", "bond_dissociation_enthalpy_kcal_per_mol": 107.1}

NS(=O)(=O)CCC(=O)O:

{"bond": "C-S", "radicals_formed": "N[S](=O)=O + [CH2]CC(=O)O", "bond_dissociation_enthalpy_kcal_per_mol": 75.2}
{"bond": "N-S", "radicals_formed": "[NH2] + O=C(O)CC[S](=O)=O", "bond_dissociation_enthalpy_kcal_per_mol": 78.2}
{"bond": "C-C", "radicals_formed": "[CH2]S(N)(=O)=O + [CH2]C(=O)O", "bond_dissociation_enthalpy_kcal_per_mol": 89.1}
{"bond": "C-C", "radicals_formed": "[CH2]CS(N)(=O)=O + O=[C]O", "bond_dissociation_enthalpy_kcal_per_mol": 92.4}
{"bond": "C-H", "radicals_formed": "NS(=O)(=O)C[CH]C(=O)O + [H]", "bond_dissociation_enthalpy_kcal_per_mol": 95.0}
{"bond": "C-H", "radicals_formed": "NS(=O)(=O)[CH]CC(=O)O + [H]", "bond_dissociation_enthalpy_kcal_per_mol": 99.7}
{"bond": "N-H", "radicals_formed": "[NH]S(=O)(=O)CCC(=O)O + [H]", "bond_dissociation_enthalpy_kcal_per_mol": 106.6}
{"bond": "C-O", "radicals_formed": "NS(=O)(=O)CC[C]=O + [OH]", "bond_dissociation_enthalpy_kcal_per_mol": 110.1}
{"bond": "O-H", "radicals_formed": "NS(=O)(=O)CCC([O])=O + [H]", "bond_dissociation_enthalpy_kcal_per_mol": 111.1}

NS(=O)(=O)CCCO:

{"bond": "C-S", "radicals_formed": "N[S](=O)=O + [CH2]CCO", "bond_dissociation_enthalpy_kcal_per_mol": 77.8}
{"bond": "N-S", "radicals_formed": "[NH2] + O=[S](=O)CCCO", "bond_dissociation_enthalpy_kcal_per_mol": 78.3}
{"bond": "C-C", "radicals_formed": "[CH2]CS(N)(=O)=O + [CH2]O", "bond_dissociation_enthalpy_kcal_per_mol": 88.3}
{"bond": "C-H", "radicals_formed": "NS(=O)(=O)CC[CH]O + [H]", "bond_dissociation_enthalpy_kcal_per_mol": 94.8}
{"bond": "C-C", "radicals_formed": "[CH2]S(N)(=O)=O + [CH2]CO", "bond_dissociation_enthalpy_kcal_per_mol": 95.0}
{"bond": "C-O", "radicals_formed": "[CH2]CCS(N)(=O)=O + [OH]", "bond_dissociation_enthalpy_kcal_per_mol": 96.5}
{"bond": "C-H", "radicals_formed": "NS(=O)(=O)C[CH]CO + [H]", "bond_dissociation_enthalpy_kcal_per_mol": 98.5}
{"bond": "C-H", "radicals_formed": "NS(=O)(=O)[CH]CCO + [H]", "bond_dissociation_enthalpy_kcal_per_mol": 99.8}
{"bond": "O-H", "radicals_formed": "NS(=O)(=O)CCC[O] + [H]", "bond_dissociation_enthalpy_kcal_per_mol": 107.0}
{"bond": "N-H", "radicals_formed": "[NH]S(=O)(=O)CCCO + [H]", "bond_dissociation_enthalpy_kcal_per_mol": 107.0}